Conformers, calculated (isolated molecules, atoms numbered as in the SMILES, hydrogens last, ±0.4 kJ/mol):

CC1(C)O[C@@H](CC(N)=O)C[C@@H](N)S1

conformer: shape | ΔE (kJ/mol)
1: O4-C5-C6-C7 71°; C5-C6-C7-N8 -58°; C6-C7-N8-H23 17°; C10-C11-N12-H28 -179°; C1 on C2 axial; C3 on C2 equatorial; C6 on C5 equatorial; N12 on C11 equatorial; hydrogen bond N8-H···O4 2.09 Å | 0.0
2: O4-C5-C6-C7 -72°; C5-C6-C7-N8 55°; C6-C7-N8-H23 -176°; C10-C11-N12-H28 -178°; C1 on C2 axial; C3 on C2 equatorial; C6 on C5 equatorial; N12 on C11 equatorial; hydrogen bond N8-H···O4 2.08 Å | 1.1
3: O4-C5-C6-C7 -63°; C5-C6-C7-N8 124°; C6-C7-N8-H23 -172°; C10-C11-N12-H28 -178°; C1 on C2 equatorial; C3 on C2 axial; C6 on C5 equatorial; N12 on C11 equatorial | 1.6
4: O4-C5-C6-C7 -170°; C5-C6-C7-N8 -149°; C6-C7-N8-H23 -3°; C10-C11-N12-H28 64°; C1 on C2 axial; C3 on C2 equatorial; C6 on C5 equatorial; N12 on C11 equatorial | 5.4
5: O4-C5-C6-C7 -169°; C5-C6-C7-N8 95°; C6-C7-N8-H23 178°; C10-C11-N12-H28 62°; C1 on C2 equatorial; C3 on C2 axial; C6 on C5 equatorial; N12 on C11 equatorial | 11.8

CC1(C)O[C@@H](CC(N)=O)C[C@H](N)S1

1: O4-C5-C6-C7 71°; C5-C6-C7-N8 -60°; C6-C7-N8-H23 172°; C10-C11-N12-H28 67°; C1 on C2 axial; C3 on C2 equatorial; C6 on C5 equatorial; N12 on C11 axial; hydrogen bond N8-H···O4 2.10 Å | 0.0
2: O4-C5-C6-C7 -73°; C5-C6-C7-N8 55°; C6-C7-N8-H23 -10°; C10-C11-N12-H28 66°; C1 on C2 axial; C3 on C2 equatorial; C6 on C5 equatorial; N12 on C11 axial; hydrogen bond N8-H···O4 2.08 Å | 1.7
3: O4-C5-C6-C7 -172°; C5-C6-C7-N8 -164°; C6-C7-N8-H23 -7°; C10-C11-N12-H28 179°; C1 on C2 axial; C3 on C2 equatorial; C6 on C5 equatorial; N12 on C11 axial | 6.8
4: O4-C5-C6-C7 -71°; C5-C6-C7-N8 67°; C6-C7-N8-H23 -17°; C10-C11-N12-H28 -176°; C1 on C2 axial; C3 on C2 equatorial; C6 on C5 equatorial; N12 on C11 axial; hydrogen bond N8-H···O4 2.15 Å | 6.9

CC(C)O/N=C\c1ncc(F)nn1

1: C1-C2-O4-N5 73°; C2-O4-N5-C6 -178°; N5-C6-C7-N8 3° | 0.0
2: C1-C2-O4-N5 73°; C2-O4-N5-C6 -179°; N5-C6-C7-N8 -177° | 2.1

CCCOC(=O)[C@@H](O)C(F)(F)F

1: C1-C2-C3-O4 -60°; C2-C3-O4-C5 -82°; C3-O4-C5-O6 -4°; O4-C5-C7-O8 170°; C5-C7-O8-H21 13°; hydrogen bond O8-H···O6 2.03 Å | 0.0
2: C1-C2-C3-O4 64°; C2-C3-O4-C5 -179°; C3-O4-C5-O6 -3°; O4-C5-C7-O8 169°; C5-C7-O8-H21 15°; hydrogen bond O8-H···O6 2.05 Å | 0.1
3: C1-C2-C3-O4 -178°; C2-C3-O4-C5 -83°; C3-O4-C5-O6 -5°; O4-C5-C7-O8 167°; C5-C7-O8-H21 17°; hydrogen bond O8-H···O6 2.05 Å | 1.1
4: C1-C2-C3-O4 -64°; C2-C3-O4-C5 176°; C3-O4-C5-O6 -2°; O4-C5-C7-O8 167°; C5-C7-O8-H21 16°; hydrogen bond O8-H···O6 2.05 Å | 1.2
5: C1-C2-C3-O4 180°; C2-C3-O4-C5 177°; C3-O4-C5-O6 -2°; O4-C5-C7-O8 166°; C5-C7-O8-H21 17°; hydrogen bond O8-H···O6 2.06 Å | 1.7

O=[N+]([O-])COCc1ccncc1

1: O1-N2-C4-O5 176°; N2-C4-O5-C6 79°; C4-O5-C6-C7 65°; O5-C6-C7-C8 -125° | 0.0
2: O1-N2-C4-O5 180°; N2-C4-O5-C6 -80°; C4-O5-C6-C7 165°; O5-C6-C7-C8 -47° | 1.4
3: O1-N2-C4-O5 179°; N2-C4-O5-C6 78°; C4-O5-C6-C7 169°; O5-C6-C7-C8 -21° | 2.5
4: O1-N2-C4-O5 164°; N2-C4-O5-C6 -91°; C4-O5-C6-C7 67°; O5-C6-C7-C8 -106° | 8.3
5: O1-N2-C4-O5 -95°; N2-C4-O5-C6 76°; C4-O5-C6-C7 179°; O5-C6-C7-C8 34° | 11.8

Oc1ccnc(S)c1

1: H9-O1-C2-C3 -180°; N5-C6-S7-H12 0° | 0.0
2: H9-O1-C2-C3 0°; N5-C6-S7-H12 -1° | 0.4
3: H9-O1-C2-C3 0°; N5-C6-S7-H12 -180° | 4.3

13
Oc1ccnc(S)c1 conformer 1, 0.0 kJ/mol
O -2.165 1.376 -0.094
C -1.010 0.673 -0.153
C -0.335 0.629 -1.370
C 0.844 -0.089 -1.425
N 1.384 -0.744 -0.388
C 0.721 -0.685 0.762
S 1.403 -1.530 2.150
C -0.479 0.006 0.939
H -2.520 1.332 0.796
H -0.728 1.143 -2.233
H 1.398 -0.149 -2.352
H 2.462 -1.976 1.468
H -0.976 0.015 1.901

13
Oc1ccnc(S)c1 conformer 2, 0.4 kJ/mol
O -1.626 -1.835 0.693
C -0.799 -0.870 0.229
C -0.761 -0.482 -1.109
C 0.130 0.515 -1.468
N 0.954 1.133 -0.617
C 0.895 0.744 0.657
S 1.964 1.543 1.806
C 0.044 -0.249 1.136
H -2.150 -2.179 -0.034
H -1.404 -0.942 -1.847
H 0.188 0.841 -2.498
H 2.532 2.316 0.876
H 0.033 -0.537 2.176

13
Oc1ccnc(S)c1 conformer 3, 4.3 kJ/mol
O -2.054 -0.104 -1.240
C -0.840 -0.162 -0.643
C 0.168 -1.029 -1.057
C 1.369 -0.998 -0.367
N 1.622 -0.194 0.667
C 0.640 0.625 1.044
S 1.069 1.638 2.419
C -0.608 0.687 0.428
H -2.084 -0.742 -1.956
H 0.024 -1.706 -1.888
H 2.176 -1.657 -0.660
H -0.101 2.281 2.496
H -1.382 1.362 0.758